Computed reaction thermochemistry (gas phase, 298.15 K, machine-learned potential, ±0.7 kcal/mol):

reaction: reaction enthalpy (kcal/mol) | Gibbs energy of reaction (kcal/mol) | log10 K
- Cc1cc([SiH3])n[nH]1 + nitric acid, O[N+](=O)[O-] → Cc1[nH]nc([SiH3])c1[N+](=O)[O-] + water, O: -31.4 | -28.8 | 21.1
- Cc1cc([SiH3])n[nH]1 + chlorine, ClCl → [SiH3]c1cc(CCl)[nH]n1 + hydrogen chloride, Cl: -25.9 | -25.0 | 18.3
- Cc1ccc(-c2cc(C=O)[nH]n2)cc1 + water, O → Cc1ccc(-c2cc(C(O)O)[nH]n2)cc1: -3.8 | 7.5 | -5.5
- Cc1ccc(-c2cc(C=O)[nH]n2)cc1 + chlorine, ClCl → Cc1ccc(-c2cc(C=O)[nH]n2)c(Cl)c1 + hydrogen chloride, Cl: -27.9 | -27.1 | 19.9